Bond lengths and angles (calculated, gas phase, atoms numbered as in the SMILES, hydrogens last)

CN(C)[C@H](O)C(=O)C[N+](=O)[O-]

bond: length (Å)
- C1-N2: 1.457
- N2-C3: 1.457
- N2-C4: 1.438
- C4-O5: 1.403
- C4-C6: 1.524
- C6=O7: 1.208
- C6-C8: 1.518
- C8-N9: 1.488
- N9=O10: 1.216
- N9-O11: 1.223

angle: value (degrees)
- C1-N2-C3: 111.1
- C1-N2-C4: 112.9
- C3-N2-C4: 112.2
- N2-C4-O5: 115.4
- N2-C4-C6: 107.4
- O5-C4-C6: 109.7
- C4-C6-O7: 121.4
- C4-C6-C8: 119.5
- O7-C6-C8: 118.9
- C6-C8-N9: 114.6
- C8-N9-O10: 117.7
- C8-N9-O11: 116.5
- O10-N9-O11: 125.8

CN(C)CC(=O)[C@H](O)Br

bond: length (Å)
- C1-N2: 1.454
- N2-C3: 1.453
- N2-C4: 1.449
- C4-C5: 1.510
- C5=O6: 1.210
- C5-C7: 1.522
- C7-O8: 1.355
- C7-Br9: 2.004

angle: value (degrees)
- C1-N2-C3: 110.8
- C1-N2-C4: 110.3
- C3-N2-C4: 110.9
- N2-C4-C5: 111.3
- C4-C5-O6: 123.3
- C4-C5-C7: 118.7
- O6-C5-C7: 118.0
- C5-C7-O8: 111.7
- C5-C7-Br9: 102.8
- O8-C7-Br9: 112.5